Conformers (computed, gas phase, atoms numbered as in the SMILES, hydrogens last, machine-learned potential, ±0.1 kcal/mol)

**CC(C)n1c(C=O)nnc1O/C=N/O**

conformer,shape,relative energy (kcal/mol)
1,C1-C2-N4-C5 117°; N4-C5-C6-O7 0°; N9-C10-O11-C12 0°; C10-O11-C12-N13 -180°; C12-N13-O14-H24 -180°,0.00
2,C1-C2-N4-C5 63°; N4-C5-C6-O7 0°; N9-C10-O11-C12 -3°; C10-O11-C12-N13 174°; C12-N13-O14-H24 179°,0.31

**CC(C)n1c(C=O)nnc1O/C=N\O**

conformer,shape,relative energy (kcal/mol)
1,C1-C2-N4-C5 -118°; N4-C5-C6-O7 0°; N9-C10-O11-C12 1°; C10-O11-C12-N13 180°; C12-N13-O14-H24 -180°,0.00
2,C1-C2-N4-C5 64°; N4-C5-C6-O7 -1°; N9-C10-O11-C12 -2°; C10-O11-C12-N13 178°; C12-N13-O14-H24 -180°,0.52

**N#C[C@@](O)(CCCl)C(=O)O**

conformer,shape,relative energy (kcal/mol)
1,C2-C3-O4-H11 -104°; C2-C3-C5-C6 -170°; C3-C5-C6-Cl7 -68°; C2-C3-C8-O9 111°; C3-C8-O10-H16 178°; hydrogen bond O4-H···O9 2.03 Å,0.00
2,C2-C3-O4-H11 -105°; C2-C3-C5-C6 -65°; C3-C5-C6-Cl7 -179°; C2-C3-C8-O9 116°; C3-C8-O10-H16 178°; hydrogen bond O4-H···O9 2.04 Å,0.33
3,C2-C3-O4-H11 -106°; C2-C3-C5-C6 44°; C3-C5-C6-Cl7 -178°; C2-C3-C8-O9 117°; C3-C8-O10-H16 179°; hydrogen bond O4-H···O9 2.03 Å,2.01
4,C2-C3-O4-H11 -98°; C2-C3-C5-C6 -78°; C3-C5-C6-Cl7 71°; C2-C3-C8-O9 112°; C3-C8-O10-H16 178°; hydrogen bond O4-H···O9 2.06 Å,2.16
5,C2-C3-O4-H11 149°; C2-C3-C5-C6 171°; C3-C5-C6-Cl7 68°; C2-C3-C8-O9 -78°; C3-C8-O10-H16 2°; hydrogen bond O10-H···O4 1.95 Å,2.78

**O=CC[C@@H](CC(=O)O)C(F)(F)F**

conformer,shape,relative energy (kcal/mol)
1,O1-C2-C3-C4 13°; C2-C3-C4-C5 87°; C3-C4-C5-C6 -56°; C4-C5-C6-O7 85°; C5-C6-O8-H19 174°,0.00
2,O1-C2-C3-C4 0°; C2-C3-C4-C5 71°; C3-C4-C5-C6 -156°; C4-C5-C6-O7 21°; C5-C6-O8-H19 -177°,0.34
3,O1-C2-C3-C4 3°; C2-C3-C4-C5 73°; C3-C4-C5-C6 -169°; C4-C5-C6-O7 -138°; C5-C6-O8-H19 179°,0.91
4,O1-C2-C3-C4 -107°; C2-C3-C4-C5 72°; C3-C4-C5-C6 -153°; C4-C5-C6-O7 26°; C5-C6-O8-H19 -177°,1.38
5,O1-C2-C3-C4 143°; C2-C3-C4-C5 167°; C3-C4-C5-C6 -63°; C4-C5-C6-O7 137°; C5-C6-O8-H19 -178°,2.51

**COc1csc(C(C)C)n1**

conformer,shape,relative energy (kcal/mol)
1,C1-O2-C3-C4 -180°; S5-C6-C7-C8 119°,0.00
2,C1-O2-C3-C4 179°; S5-C6-C7-C8 18°,0.19
3,C1-O2-C3-C4 0°; S5-C6-C7-C8 118°,0.38
4,C1-O2-C3-C4 0°; S5-C6-C7-C8 63°,0.92

**N#C[C@@H]1[C@@H]2C[C@@H](C(=O)O)CC[C@]12C(N)=O**

conformer,shape,relative energy (kcal/mol)
1,C5-C6-C7-O8 102°; C6-C7-O9-H21 178°; C11-C12-C13-N14 39°; C12-C13-N14-H26 170°; hydrogen bond N14-H···O8 2.10 Å,0.00
2,C5-C6-C7-O8 23°; C6-C7-O9-H21 -178°; C11-C12-C13-N14 60°; C12-C13-N14-H26 21°; hydrogen bond N14-H···O8 2.09 Å,0.28
3,C5-C6-C7-O8 60°; C6-C7-O9-H21 -180°; C11-C12-C13-N14 49°; C12-C13-N14-H26 170°; hydrogen bond N14-H···O8 2.05 Å,0.52
4,C5-C6-C7-O8 138°; C6-C7-O9-H21 -178°; C11-C12-C13-N14 -6°; C12-C13-N14-H26 2°,1.24
5,C5-C6-C7-O8 114°; C6-C7-O9-H21 179°; C11-C12-C13-N14 34°; C12-C13-N14-H26 30°; hydrogen bond N14-H···O8 2.16 Å,1.98